Bond lengths and angles, calculated (isolated molecules, atoms numbered as in the SMILES, hydrogens last):

CC(=O)c1c[nH]c2cnc(S(N)(=O)=O)cc12

bond: length (Å)
C1-C2: 1.504
C2=O3: 1.217
C2-C4: 1.475
C4:C5: 1.376
C5:N6: 1.360
N6:C7: 1.375
C7:C8: 1.393
C8:N9: 1.324
N9:C10: 1.345
C10-S11: 1.778
S11-N12: 1.630
S11=O13: 1.426
S11=O14: 1.422
C10:C15: 1.380
C15:C16: 1.402
C16:C4: 1.438
C16:C7: 1.411

angle: value (degrees)
C1-C2-O3: 121.8
C1-C2-C4: 118.1
O3-C2-C4: 120.1
C2-C4-C5: 122.3
C2-C4-C16: 131.4
C5-C4-C16: 106.3
C4-C5-N6: 110.2
C5-N6-C7: 109.1
N6-C7-C8: 130.4
N6-C7-C16: 107.8
C8-C7-C16: 121.8
C7-C8-N9: 120.6
C8-N9-C10: 117.6
N9-C10-S11: 114.4

CC(=O)c1c[nH]cc1/C=N/[C@H]1CCC[C@H]2[C@H](C(C)C)[C@@H](C)[C@H]21

bond: length (Å)
C1-C2: 1.511
C2=O3: 1.218
C2-C4: 1.469
C4:C5: 1.382
C5:N6: 1.360
N6:C7: 1.368
C7:C8: 1.374
C8-C9: 1.462
C9=N10: 1.275
N10-C11: 1.453
C11-C12: 1.526
C12-C13: 1.525
C13-C14: 1.525
C14-C15: 1.528
C15-C16: 1.553
C16-C17: 1.522
C17-C18: 1.524
C17-C19: 1.524
C16-C20: 1.558
C20-C21: 1.519
C20-C22: 1.556
C8:C4: 1.437
C22-C11: 1.526
C22-C15: 1.549

angle: value (degrees)
C1-C2-O3: 120.7
C1-C2-C4: 117.3
O3-C2-C4: 122.0
C2-C4-C5: 125.0
C2-C4-C8: 128.0
C5-C4-C8: 107.0
C4-C5-N6: 107.9
C5-N6-C7: 110.1
N6-C7-C8: 108.2
C7-C8-C9: 124.9
C7-C8-C4: 106.8
C9-C8-C4: 128.3
C8-C9-N10: 120.5
C9-N10-C11: 116.8

CC(=O)c1c[nH]cc1/C=N/[C@H]1CCC[C@@H]2[C@@H](C(C)C)[C@@H](C)[C@@H]21

bond: length (Å)
C1-C2: 1.511
C2=O3: 1.219
C2-C4: 1.469
C4:C5: 1.382
C5:N6: 1.360
N6:C7: 1.368
C7:C8: 1.374
C8-C9: 1.462
C9=N10: 1.275
N10-C11: 1.451
C11-C12: 1.522
C12-C13: 1.524
C13-C14: 1.526
C14-C15: 1.521
C15-C16: 1.549
C16-C17: 1.518
C17-C18: 1.524
C17-C19: 1.524
C16-C20: 1.561
C20-C21: 1.518
C20-C22: 1.547
C8:C4: 1.437
C22-C11: 1.529
C22-C15: 1.551

angle: value (degrees)
C1-C2-O3: 120.7
C1-C2-C4: 117.3
O3-C2-C4: 122.0
C2-C4-C5: 125.1
C2-C4-C8: 128.0
C5-C4-C8: 107.0
C4-C5-N6: 107.9
C5-N6-C7: 110.2
N6-C7-C8: 108.2
C7-C8-C9: 125.0
C7-C8-C4: 106.8
C9-C8-C4: 128.2
C8-C9-N10: 120.7
C9-N10-C11: 116.7

CC(=O)c1c[nH]cc1S[C@H]1CCC[C@@]1(B(O)O)C(C)(C)C

bond: length (Å)
C1-C2: 1.513
C2=O3: 1.216
C2-C4: 1.473
C4:C5: 1.382
C5:N6: 1.360
N6:C7: 1.369
C7:C8: 1.373
C8-S9: 1.754
S9-C10: 1.839
C10-C11: 1.531
C11-C12: 1.542
C12-C13: 1.544
C13-C14: 1.544
C14-B15: 1.604
B15-O16: 1.367
B15-O17: 1.366
C14-C18: 1.568
C18-C19: 1.533
C18-C20: 1.531
C18-C21: 1.535
C8:C4: 1.440
C14-C10: 1.551

angle: value (degrees)
C1-C2-O3: 120.6
C1-C2-C4: 116.9
O3-C2-C4: 122.4
C2-C4-C5: 124.1
C2-C4-C8: 129.2
C5-C4-C8: 106.7
C4-C5-N6: 108.3
C5-N6-C7: 109.8
N6-C7-C8: 108.5
C7-C8-S9: 123.0
C7-C8-C4: 106.7
S9-C8-C4: 130.2
C8-S9-C10: 99.8
S9-C10-C11: 110.8